Enthalpies of homolysis, calculated (gas phase, 298.15 K, machine-learned potential, ±0.03 eV)

**N#Cc1ccc(-c2ccnc(S)n2)cc1**

| bond | radicals formed | enthalpy of homolysis (eV) |
| --- | --- | --- |
| C-S | N#Cc1ccc(-c2ccn[c]n2)cc1 + sulfanyl radical, [SH] | 3.789 |
| S-H | N#Cc1ccc(-c2ccnc([S])n2)cc1 + hydrogen atom, [H] | 3.887 |
| C-H | N#Cc1ccc(-c2c[c]nc(S)n2)cc1 + hydrogen atom, [H] | 4.659 |
| C-H | N#Cc1c[c]c(-c2ccnc(S)n2)cc1 + hydrogen atom, [H] | 4.870 |
| C-H | N#Cc1ccc(-c2[c]cnc(S)n2)cc1 + hydrogen atom, [H] | 4.937 |
| C-C | N#Cc1cc[c]cc1 + Sc1n[c]ccn1 | 4.970 |
| C-H | N#Cc1[c]cc(-c2ccnc(S)n2)cc1 + hydrogen atom, [H] | 4.975 |
| C-C | [C]#N + Sc1nccc(-c2cc[c]cc2)n1 | 5.780 |

**N#Cc1ccc(-c2ccncn2)cc1**

| bond | radicals formed | enthalpy of homolysis (eV) |
| --- | --- | --- |
| C-H | N#Cc1ccc(-c2c[c]ncn2)cc1 + hydrogen atom, [H] | 4.650 |
| C-H | N#Cc1ccc(-c2ccn[c]n2)cc1 + hydrogen atom, [H] | 4.722 |
| C-H | N#Cc1c[c]c(-c2ccncn2)cc1 + hydrogen atom, [H] | 4.868 |
| C-H | N#Cc1ccc(-c2[c]cncn2)cc1 + hydrogen atom, [H] | 4.890 |
| C-C | N#Cc1cc[c]cc1 + [c]1ccncn1 | 4.948 |
| C-H | N#Cc1[c]cc(-c2ccncn2)cc1 + hydrogen atom, [H] | 4.974 |
| C-C | [C]#N + [c]1ccc(-c2ccncn2)cc1 | 5.785 |

**N#Cc1ccc(-c2nccc([SiH3])n2)cc1**

| bond | radicals formed | enthalpy of homolysis (eV) |
| --- | --- | --- |
| C-Si | N#Cc1ccc(-c2n[c]ccn2)cc1 + [SiH3] | 3.918 |
| Si-H | N#Cc1ccc(-c2nccc([SiH2])n2)cc1 + hydrogen atom, [H] | 3.922 |
| C-H | N#Cc1ccc(-c2n[c]cc([SiH3])n2)cc1 + hydrogen atom, [H] | 4.588 |
| C-H | N#Cc1ccc(-c2nc[c]c([SiH3])n2)cc1 + hydrogen atom, [H] | 4.949 |
| C-H | N#Cc1[c]cc(-c2nccc([SiH3])n2)cc1 + hydrogen atom, [H] | 4.964 |
| C-H | N#Cc1c[c]c(-c2nccc([SiH3])n2)cc1 + hydrogen atom, [H] | 4.966 |
| C-C | N#Cc1cc[c]cc1 + [SiH3]c1ccn[c]n1 | 5.120 |
| C-C | [C]#N + [SiH3]c1ccnc(-c2cc[c]cc2)n1 | 5.806 |